Reaction enthalpies from bond strengths, calculated (gas phase, 298.15 K, bond dissociation enthalpies in kcal/mol, ±0.5 kcal/mol)

O=C(CCO)C1CC1 + CCl -> CC(=O)C1CC1 + OCCCl; broken C-C in O=C(CCO)C1CC1 87.4, C-Cl in CCl 83.6; formed C-C in CC(=O)C1CC1 85.2, C-Cl in OCCCl 86.0; ΔH 171.0 - 171.2 = -0.2 kcal/mol

O=C(CCl)C1CC1 + O -> OCCl + O=CC1CC1; broken C-C in O=C(CCl)C1CC1 80.4, O-H in O 118.6; formed C-O in OCCl 94.6, C-H in O=CC1CC1 89.6; ΔH 199.0 - 184.2 = 14.8 kcal/mol